Conformers, computed (isolated molecules, atoms numbered as in the SMILES, hydrogens last, ±0.4 kJ/mol)

CN(C)[C@H](N)CF

conformer	shape	relative energy (kJ/mol)
1	C1-N2-C4-N5 -72°; N2-C4-N5-H15 75°; N2-C4-C6-F7 -173°	0.0
2	C1-N2-C4-N5 70°; N2-C4-N5-H15 -78°; N2-C4-C6-F7 76°	0.3
3	C1-N2-C4-N5 -64°; N2-C4-N5-H15 150°; N2-C4-C6-F7 85°	3.0
4	C1-N2-C4-N5 171°; N2-C4-N5-H15 80°; N2-C4-C6-F7 -78°	4.7
5	C1-N2-C4-N5 73°; N2-C4-N5-H15 -69°; N2-C4-C6-F7 -160°	10.3

18
CN(C)[C@H](N)CF conformer 1, 0.0 kJ/mol
C -1.91 0.31 -0.10
N -0.68 -0.47 0.04
C -0.34 -1.08 -1.24
C 0.38 0.32 0.63
N 0.91 1.35 -0.27
C 1.51 -0.58 1.06
F 2.44 0.18 1.77
H -2.72 -0.35 -0.40
H -2.17 0.75 0.86
H -1.83 1.10 -0.85
H -0.14 -0.33 -2.02
H 0.54 -1.71 -1.15
H -1.17 -1.70 -1.56
H -0.05 0.75 1.54
H 0.27 2.12 -0.34
H 1.77 1.72 0.12
H 1.14 -1.36 1.71
H 2.04 -1.01 0.21

18
CN(C)[C@H](N)CF conformer 2, 0.3 kJ/mol
C -1.03 1.24 -0.05
N 0.31 0.76 0.23
C 0.55 0.70 1.66
C 0.67 -0.49 -0.45
N 0.85 -0.35 -1.87
C -0.25 -1.67 -0.20
F -1.43 -1.53 -0.94
H -1.81 0.62 0.41
H -1.20 1.27 -1.12
H -1.12 2.25 0.34
H 0.42 1.70 2.08
H -0.14 0.03 2.19
H 1.57 0.38 1.85
H 1.64 -0.78 -0.01
H -0.05 -0.30 -2.34
H 1.34 0.51 -2.07
H 0.23 -2.59 -0.53
H -0.54 -1.75 0.85

18
CN(C)[C@H](N)CF conformer 3, 3.0 kJ/mol
C 1.18 1.49 0.53
N 0.46 0.23 0.69
C -0.82 0.48 1.33
C 0.34 -0.45 -0.59
N -0.46 0.27 -1.57
C -0.13 -1.89 -0.40
F -1.52 -1.96 -0.33
H 0.64 2.21 -0.08
H 2.15 1.30 0.07
H 1.36 1.92 1.52
H -0.64 0.94 2.30
H -1.46 1.16 0.75
H -1.35 -0.45 1.49
H 1.36 -0.52 -0.98
H -0.14 0.08 -2.51
H -1.43 -0.01 -1.51
H 0.17 -2.50 -1.25
H 0.27 -2.31 0.52

18
CN(C)[C@H](N)CF conformer 4, 4.7 kJ/mol
C 1.73 0.01 0.03
N 0.39 0.55 -0.17
C 0.25 0.95 -1.56
C -0.68 -0.38 0.21
N -1.98 0.25 0.20
C -0.49 -0.95 1.61
F 0.47 -1.95 1.63
H 1.90 -0.91 -0.54
H 1.91 -0.20 1.08
H 2.45 0.76 -0.29
H 1.03 1.66 -1.80
H 0.33 0.09 -2.24
H -0.71 1.43 -1.72
H -0.72 -1.24 -0.48
H -2.36 0.31 -0.74
H -1.89 1.20 0.55
H -0.18 -0.17 2.30
H -1.43 -1.39 1.93

ON[C@H]1CCCCSCN1

conformer	shape	relative energy (kJ/mol)
1	H11-O1-N2-C3 -126°; O1-N2-C3-C4 -177°	0.0
2	H11-O1-N2-C3 -127°; O1-N2-C3-C4 76°	5.7
3	H11-O1-N2-C3 44°; O1-N2-C3-C4 -173°; hydrogen bond O1-H···N10 2.07 Å	6.4
4	H11-O1-N2-C3 126°; O1-N2-C3-C4 165°	8.9
5	H11-O1-N2-C3 -127°; O1-N2-C3-C4 71°	10.6

C=C[C@H](N/C=C/C)C1CCC1

conformer	shape	relative energy (kJ/mol)
1	C1-C2-C3-N4 -127°; C2-C3-N4-C5 68°; C3-N4-C5-C6 142°; C2-C3-C8-C9 -172°	0.0
2	C1-C2-C3-N4 -129°; C2-C3-N4-C5 65°; C3-N4-C5-C6 14°; C2-C3-C8-C9 -65°	1.5
3	C1-C2-C3-N4 -124°; C2-C3-N4-C5 70°; C3-N4-C5-C6 143°; C2-C3-C8-C9 -168°	3.6
4	C1-C2-C3-N4 -7°; C2-C3-N4-C5 151°; C3-N4-C5-C6 -9°; C2-C3-C8-C9 64°	6.9
5	C1-C2-C3-N4 8°; C2-C3-N4-C5 69°; C3-N4-C5-C6 9°; C2-C3-C8-C9 54°	8.2

CO[C@]1(C#N)N[C@H](C)[C@H]1/C=C\Cl

conformer	shape	relative energy (kJ/mol)
1	C1-O2-C3-C4 -176°; C7-C9-C10-C11 -131°	0.0
2	C1-O2-C3-C4 -176°; C7-C9-C10-C11 -121°	0.1
3	C1-O2-C3-C4 -56°; C7-C9-C10-C11 -146°	7.4
4	C1-O2-C3-C4 59°; C7-C9-C10-C11 -127°	11.5
5	C1-O2-C3-C4 59°; C7-C9-C10-C11 -84°	11.9

CO[C@]1(C#N)N[C@H](C)[C@@H]1/C=C/Cl

conformer	shape	relative energy (kJ/mol)
1	C1-O2-C3-C4 66°; C7-C9-C10-C11 128°	0.0
2	C1-O2-C3-C4 66°; C7-C9-C10-C11 -65°	10.5
3	C1-O2-C3-C4 171°; C7-C9-C10-C11 141°	11.6

CC(=O)Nc1nccc(CO)n1

conformer	shape	relative energy (kJ/mol)
1	C1-C2-N4-C5 0°; C2-N4-C5-N6 0°; C8-C9-C10-O11 179°; C9-C10-O11-H21 1°; hydrogen bond O11-H···N12 2.02 Å	0.0
2	C1-C2-N4-C5 0°; C2-N4-C5-N6 -180°; C8-C9-C10-O11 -180°; C9-C10-O11-H21 1°; hydrogen bond O11-H···N12 1.99 Å	0.7